Reaction enthalpies from bond strengths (computed, isolated molecules, 298.15 K, bond dissociation enthalpies in kcal/mol, machine-learned potential, ±0.6 kcal/mol):

CN(C)N1CCC(C(C)(C)C)CC1 + hydrogen sulfide (S) -> CC(C)(C)S + CN(C)N1CCCCC1: ΔH 2.4 kcal/mol
  broken: C-C in CN(C)N1CCC(C(C)(C)C)CC1 83.8, S-H in hydrogen sulfide (S) 90.9
  formed: C-S in CC(C)(C)S 73.0, C-H in CN(C)N1CCCCC1 99.3